Conformers, computed (gas phase, atoms numbered as in the SMILES, hydrogens last, from a machine-learned potential, ±0.4 kJ/mol)

NC[C@@H]1CCCC[C@@H]2CCC[C@H]2N1:

conformer,shape,energy above the lowest (kJ/mol)
1,H14-N1-C2-C3 -168°; N1-C2-C3-C4 -176°,0.0
2,H14-N1-C2-C3 -60°; N1-C2-C3-C4 -166°,9.2
3,H14-N1-C2-C3 -71°; N1-C2-C3-C4 -62°,10.8
4,H14-N1-C2-C3 52°; N1-C2-C3-C4 61°,12.5
5,H14-N1-C2-C3 -54°; N1-C2-C3-C4 -169°,14.5

NC[C@@H]1CCCC[C@H]2CCC[C@@H]2N1:

conformer,shape,energy above the lowest (kJ/mol)
1,H14-N1-C2-C3 -170°; N1-C2-C3-C4 -178°; hydrogen bond N13-H···N1 2.23 Å,0.0
2,H14-N1-C2-C3 -68°; N1-C2-C3-C4 -175°,2.9
3,H14-N1-C2-C3 -90°; N1-C2-C3-C4 174°,3.9
4,H14-N1-C2-C3 -55°; N1-C2-C3-C4 -61°,3.9
5,H14-N1-C2-C3 -71°; N1-C2-C3-C4 -67°,6.7

NC[C@@H]1CCCC[C@@H]2CCCC[C@H]2[C@H]1CC(=O)[C@@H]1CCCOCN1:

conformer,shape,energy above the lowest (kJ/mol)
1,H25-N1-C2-C3 175°; N1-C2-C3-C4 85°; C13-C14-C15-C16 -60°; C14-C15-C16-O17 108°; C15-C16-C18-C19 106°; C7 on C8 equatorial; C14 on C13 equatorial; hydrogen bond N24-H···N1 2.23 Å,0.0
2,H25-N1-C2-C3 -56°; N1-C2-C3-C4 -57°; C13-C14-C15-C16 -42°; C14-C15-C16-O17 118°; C15-C16-C18-C19 -87°; C7 on C8 equatorial; C14 on C13 equatorial,3.5
3,H25-N1-C2-C3 61°; N1-C2-C3-C4 -62°; C13-C14-C15-C16 -83°; C14-C15-C16-O17 -35°; C15-C16-C18-C19 62°; C7 on C8 equatorial; C14 on C13 equatorial,5.2
4,H25-N1-C2-C3 -178°; N1-C2-C3-C4 -65°; C13-C14-C15-C16 -167°; C14-C15-C16-O17 -82°; C15-C16-C18-C19 -58°; C7 on C8 equatorial; C14 on C13 equatorial,15.4